**Computed reaction energies (gas phase, 298.15 K, ±0.03 eV)**

reaction: reaction enthalpy (eV)
CS(=O)(=O)CC(N)(C#N)c1ccc(N)cc1 + O -> CS(=O)(=O)CC(N)(C(N)=O)c1ccc(N)cc1: -0.961
C[Si](C)(C)CC1CCC1 + [H][H] -> CCCCC[Si](C)(C)C: -1.455